Proton affinities, computed (gas phase, 298.15 K, from a machine-learned potential, ±1.9 kJ/mol)

cyanomethyloxirane, N#CCC1CO1

{"ion_formed": "[NH+]#CCC1CO1", "atom": "N", "proton_affinity_kj_per_mol": 786}
{"ion_formed": "N#CCC1C[OH+]1", "atom": "O", "proton_affinity_kj_per_mol": 749}

O=C(O)n1ccnc1

{"ion_formed": "O=C(O)n1cc[nH+]c1", "atom": "N", "proton_affinity_kj_per_mol": 919}
{"ion_formed": "OC(=[OH+])n1ccnc1", "atom": "O", "proton_affinity_kj_per_mol": 762}

NCS(=O)(=O)NCC(F)(F)F

{"ion_formed": "[NH3+]CS(=O)(=O)NCC(F)(F)F", "atom": "N", "proton_affinity_kj_per_mol": 861}
{"ion_formed": "NCS(=O)(=[OH+])NCC(F)(F)F", "atom": "O", "proton_affinity_kj_per_mol": 808}

C#CCC(N)CS(C)(=O)=O

{"ion_formed": "C#CCC([NH3+])CS(C)(=O)=O", "atom": "N", "proton_affinity_kj_per_mol": 938}

CCC1CCC(=O)N1

{"ion_formed": "CCC1CCC(=[OH+])N1", "atom": "O", "proton_affinity_kj_per_mol": 903}